**Geometry and vibrations (computed, gas phase, Å, at the energy minimum)**

FC(F)(F)OCc1ncn[nH]1, C4H4F3N3O

15
FC(F)(F)OCc1ncn[nH]1 C4H4F3N3O
F 1.830 0.183 2.631
C 2.000 -0.594 1.560
F 3.258 -0.513 1.175
F 1.752 -1.847 1.947
O 1.224 -0.218 0.530
C -0.185 -0.256 0.791
C -0.857 0.183 -0.460
N -2.157 0.276 -0.638
C -2.245 0.714 -1.925
N -1.090 0.894 -2.538
N -0.207 0.546 -1.574
H -0.492 -1.268 1.049
H -0.433 0.418 1.610
H -3.180 0.905 -2.419
H 0.783 0.576 -1.739

Harmonic vibrations (cm^-1): 11, 40, 107, 118, 219, 248, 345, 438, 472, 590, 626, 630, 666, 692, 703, 773, 908, 909, 978, 1048, 1051, 1098, 1132, 1207, 1208, 1263, 1270, 1297, 1315, 1316, 1386, 1462, 1517, 1528, 1609, 3076, 3130, 3279, 3675
Zero-point energy: 2.687 eV
Entropy at 298.15 K (vibrations below 60 cm^-1 counted as 60): 405.1 J/(mol K)
Rotational constants (GHz): 3.282, 0.529, 0.496

C[P@](C[N+](=O)[O-])c1cn[nH]c1, C5H8N3O2P

19
C[P@](C[N+](=O)[O-])c1cn[nH]c1 C5H8N3O2P
C -2.229 -0.230 0.128
P -0.796 -1.174 -0.510
C -0.005 -1.731 1.085
N 0.428 -0.616 1.958
O 1.606 -0.296 1.925
O -0.436 -0.042 2.612
C 0.321 0.141 -1.005
C 1.236 0.087 -2.085
N 1.944 1.201 -2.200
N 1.491 1.980 -1.200
C 0.530 1.399 -0.462
H -2.740 0.206 -0.729
H -2.915 -0.918 0.621
H -1.958 0.554 0.831
H -0.730 -2.317 1.646
H 0.883 -2.311 0.856
H 1.395 -0.723 -2.776
H 1.889 2.892 -1.076
H 0.084 1.897 0.381

Harmonic vibrations (cm^-1): 27, 41, 83, 118, 166, 184, 208, 246, 316, 357, 462, 470, 568, 580, 653, 690, 705, 724, 785, 832, 845, 891, 915, 932, 948, 949, 988, 1062, 1170, 1202, 1209, 1260, 1295, 1333, 1349, 1396, 1410, 1444, 1467, 1473, 1493, 1565, 1594, 3043, 3098, 3131, 3143, 3179, 3252, 3261, 3677
Zero-point energy: 3.855 eV
Entropy at 298.15 K (vibrations below 60 cm^-1 counted as 60): 435.8 J/(mol K)
Rotational constants (GHz): 1.460, 0.803, 0.658

NCOC(=O)C(O)O, C3H7NO4

15
NCOC(=O)C(O)O C3H7NO4
N 1.413 -2.025 1.630
C 0.917 -1.602 0.380
O 0.398 -0.230 0.466
C -0.131 0.237 -0.653
O -0.169 -0.349 -1.708
C -0.734 1.628 -0.483
O -0.872 2.234 -1.719
O -1.965 1.402 0.160
H 2.185 -1.458 1.946
H 0.696 -2.033 2.340
H 0.097 -2.233 0.051
H 1.701 -1.603 -0.371
H -0.088 2.262 0.125
H -1.025 1.525 -2.357
H -2.421 2.246 0.196

Harmonic vibrations (cm^-1): 45, 84, 120, 153, 249, 291, 318, 354, 403, 448, 482, 582, 712, 796, 818, 904, 934, 954, 1074, 1138, 1204, 1227, 1261, 1290, 1329, 1391, 1406, 1424, 1518, 1521, 1682, 1790, 3081, 3100, 3162, 3544, 3635, 3745, 3834
Zero-point energy: 3.224 eV
Entropy at 298.15 K (vibrations below 60 cm^-1 counted as 60): 388.8 J/(mol K)
Rotational constants (GHz): 4.636, 1.104, 0.972

CO[C@H](O)[C@@H](n1nnc(C#N)n1)[N+](=O)[O-], C5H6N6O4

21
CO[C@H](O)[C@@H](n1nnc(C#N)n1)[N+](=O)[O-] C5H6N6O4
C 2.084 -0.463 -2.300
O 1.398 -0.252 -1.070
C 0.297 -1.085 -0.924
O -0.732 -0.839 -1.818
C -0.121 -0.902 0.543
N -0.442 0.455 0.867
N -1.048 1.286 0.026
N -1.235 2.396 0.672
C -0.730 2.182 1.913
C -0.731 3.165 2.946
N -0.733 3.966 3.779
N -0.226 0.965 2.065
N -1.316 -1.791 0.817
O -1.078 -2.982 0.730
O -2.377 -1.270 1.084
H 2.423 -1.498 -2.372
H 2.941 0.201 -2.291
H 1.442 -0.231 -3.147
H 0.565 -2.136 -1.057
H -1.046 0.064 -1.675
H 0.666 -1.230 1.213

Harmonic vibrations (cm^-1): 34, 63, 78, 97, 104, 116, 141, 164, 179, 209, 279, 315, 330, 357, 406, 489, 525, 549, 586, 616, 652, 701, 754, 756, 770, 869, 935, 980, 1020, 1035, 1096, 1146, 1158, 1188, 1220, 1232, 1260, 1280, 1341, 1360, 1371, 1395, 1415, 1432, 1470, 1487, 1501, 1512, 1521, 1646, 2314, 3034, 3070, 3117, 3169, 3172, 3723
Zero-point energy: 3.889 eV
Entropy at 298.15 K (vibrations below 60 cm^-1 counted as 60): 494.0 J/(mol K)
Rotational constants (GHz): 0.975, 0.423, 0.339